## Enthalpies of homolysis, calculated (isolated molecules, 298.15 K, machine-learned potential, ±0.5 kcal/mol)

### CS(=O)(=O)C1OC1C(F)F

bond: radicals formed; enthalpy of homolysis (kcal/mol)
C-S: methyl radical, [CH3] + O=[S](=O)C1OC1C(F)F; 73.6
C-S: C[S](=O)=O + FC(F)C1[CH]O1; 72.2
C-C: CS(=O)(=O)C1[CH]O1 + F[CH]F; 98.0
C-F: CS(=O)(=O)C1OC1[CH]F + fluorine atom, [F]; 115.7
C-H: [CH2]S(=O)(=O)C1OC1C(F)F + hydrogen atom, [H]; 104.8
C-H: CS(=O)(=O)[C]1OC1C(F)F + hydrogen atom, [H]; 104.5
C-H: CS(=O)(=O)C1O[C]1C(F)F + hydrogen atom, [H]; 106.3
C-H: CS(=O)(=O)C1OC1[C](F)F + hydrogen atom, [H]; 100.7

### N#CCC(F)Cc1ccc(Cl)cc1

C-C: [C]#N + [CH2]C(F)Cc1ccc(Cl)cc1; 121.6
C-C: [CH2]C#N + F[CH]Cc1ccc(Cl)cc1; 85.4
C-F: N#CC[CH]Cc1ccc(Cl)cc1 + fluorine atom, [F]; 114.7
C-C: N#CC[CH]F + [CH2]c1ccc(Cl)cc1; 81.9
C-C: [CH2]C(F)CC#N + Clc1cc[c]cc1; 105.6
C-Cl: N#CCC(F)Cc1cc[c]cc1 + chlorine atom, [Cl]; 97.0
C-H: N#C[CH]C(F)Cc1ccc(Cl)cc1 + hydrogen atom, [H]; 95.3
C-H: N#CC[C](F)Cc1ccc(Cl)cc1 + hydrogen atom, [H]; 99.5
C-H: N#CCC(F)[CH]c1ccc(Cl)cc1 + hydrogen atom, [H]; 91.8
C-H: N#CCC(F)Cc1[c]cc(Cl)cc1 + hydrogen atom, [H]; 112.9
C-H: N#CCC(F)Cc1c[c]c(Cl)cc1 + hydrogen atom, [H]; 114.6

### FC(F)(F)c1csc(S)n1

C-F: fluorine atom, [F] + F[C](F)c1csc(S)n1; 127.2
C-C: F[C](F)F + Sc1n[c]cs1; 110.9
C-S: FC(F)(F)c1cs[c]n1 + sulfanyl radical, [SH]; 87.7
C-H: FC(F)(F)c1[c]sc(S)n1 + hydrogen atom, [H]; 120.2
S-H: FC(F)(F)c1csc([S])n1 + hydrogen atom, [H]; 81.3

### CS(=O)C1=CC1C=O

C-S: methyl radical, [CH3] + O=CC1C=C1[S]=O; 51.0
C-S: C[S]=O + O=CC1[C]=C1; 61.1
C-C: CS(=O)C1=C[CH]1 + formyl radical, [CH]=O; 80.0
C-H: [CH2]S(=O)C1=CC1C=O + hydrogen atom, [H]; 102.6
C-H: CS(=O)C1=[C]C1C=O + hydrogen atom, [H]; 110.8
C-H: CS(=O)C1=C[C]1C=O + hydrogen atom, [H]; 91.3
C-H: CS(=O)C1=CC1[C]=O + hydrogen atom, [H]; 90.3